## Proton affinities, calculated (isolated molecules, 298.15 K, from a machine-learned potential, ±0.5 kcal/mol)

### COC(C)(O)C1CO1

ion formed: atom; proton affinity (kcal/mol)
C[OH+]C(C)(O)C1CO1: O; 198.8
COC(C)(O)C1C[OH+]1: O; 197.9
COC(C)([OH2+])C1CO1: O; 194.6

### COC(C)(O)CB(O)O

C[OH+]C(C)(O)CB(O)O: O; 207.2
COC(C)(O)CB(O)[OH2+]: O; 184.2

### COC(C)(O)CC(C)=O

COC(C)(O)CC(C)=[OH+]: O; 210.6
C[OH+]C(C)(O)CC(C)=O: O; 208.6

### COC(C)(O)Cc1ccccc1

C[OH+]C(C)(O)Cc1ccccc1: O; 205.9

### COC(C)(O)Cl

C[OH+]C(C)(O)Cl: O; 185.1

### COC(C)(O)N(C)C

COC(C)(O)[NH+](C)C: N; 228.6

### COC(C)(O)NC(C)=O

COC(C)(O)NC(C)=[OH+]: O; 214.5